Electron affinities of radicals, computed (isolated molecules, 298.15 K, ±0.5 kcal/mol)

radical: anion | electron affinity (kcal/mol)
[O]OC(=O)c1ccco1: O=C(O[O-])c1ccco1 | 55.1
[O]C(=O)c1ccc(N[N+](=O)[O-])o1: O=C([O-])c1ccc(N[N+](=O)[O-])o1 | 93.5